Calculated positions (bohr) and forces (hartree/bohr, ±0.00018), a distorted molecule. Atoms in the order of the SMILES, hydrogens last

**CC(=O)CCN(C)/C=C\[C@H]1CO1**

Energy above the relaxed shape: 0.1465 hartree

Positions:
C1 4.505 -3.785 1.133
C2 2.413 -3.301 -0.516
O3 2.959 -3.262 -3.016
C4 -0.106 -2.458 0.243
C5 -1.799 -1.606 -1.637
N6 -3.692 0.238 -0.610
C7 -5.935 -1.041 0.432
C8 -2.908 2.634 0.106
C9 -0.883 3.850 0.321
C10 1.438 3.163 -0.586
C11 3.654 4.581 -0.355
O12 3.470 2.263 0.989
H13 5.844 -4.800 0.290
H14 3.787 -5.410 2.444
H15 5.060 -2.184 2.076
H16 0.291 -1.038 1.757
H17 -1.026 -4.077 1.227
H18 -2.826 -2.883 -2.731
H19 -1.092 -0.406 -3.227
H20 -6.818 -2.261 -0.788
H21 -5.429 -1.938 2.258
H22 -7.292 0.717 0.955
H23 -4.708 3.539 1.214
H24 -0.832 5.850 1.019
H25 1.665 1.931 -2.545
H26 5.387 4.830 -1.858
H27 3.726 6.446 0.719

Forces:
C1 -0.0713 -0.0608 0.0596
C2 0.0304 0.0208 -0.1714
O3 -0.0314 -0.0071 0.1112
C4 0.0270 -0.0332 0.0726
C5 -0.0365 0.0996 -0.0612
N6 0.0112 -0.0263 -0.0172
C7 0.0091 0.1037 0.0650
C8 -0.1854 -0.0542 0.0550
C9 0.0500 0.0975 0.0253
C10 0.0602 -0.0801 -0.1193
C11 0.0942 0.0683 -0.0123
O12 0.0065 0.0087 0.0190
H13 0.0622 -0.0236 -0.0459
H14 0.0083 0.0354 -0.0025
H15 0.0150 0.0344 0.0273
H16 -0.0090 -0.0065 -0.0101
H17 0.0075 0.0080 0.0024
H18 -0.0157 -0.0352 -0.0054
H19 0.0174 -0.0171 0.0163
H20 -0.0163 -0.0272 -0.0333
H21 -0.0071 -0.0014 -0.0094
H22 0.0226 -0.0471 -0.0109
H23 0.0424 -0.0154 -0.0328
H24 -0.0137 -0.0230 -0.0008
H25 -0.0186 0.0306 0.0506
H26 -0.0499 -0.0189 0.0298
H27 -0.0090 -0.0300 -0.0018